Relaxed molecules: computed positions (Å); atoms in the order of the SMILES, hydrogens last

## [N-]=[N+]=NC(=O)c1ncccc1CN

Double bonds: N1=N2, N2=N3, C4=O5
Aromatic bonds: C6:N7, C6:C11, N7:C8, C8:C9, C9:C10, C10:C11

Angles: N1–N2–N3 174°, N2–N3–C4 111°, N3–C4–O5 123°, N3–C4–C6 112°, O5–C4–C6 124°, C4–C6–N7 115°, C4–C6–C11 121°, N7–C6–C11 124°, C6–N7–C8 118°, N7–C8–C9 123°, C8–C9–C10 118°, C9–C10–C11 120°, C6–C11–C10 116°, C6–C11–C12 125°, C10–C11–C12 119°, C11–C12–N13 115°

Positions:
N1 -0.415 -2.783 -4.104
N2 -0.642 -2.008 -3.324
N3 -0.991 -1.108 -2.528
C4 -0.144 -1.060 -1.399
O5 0.812 -1.790 -1.249
C6 -0.558 -0.011 -0.419
N7 -1.849 0.330 -0.468
C8 -2.292 1.235 0.398
C9 -1.467 1.853 1.331
C10 -0.128 1.501 1.359
C11 0.368 0.539 0.480
C12 1.831 0.158 0.560
N13 2.118 -1.057 1.313
H14 -3.343 1.479 0.336
H15 -1.866 2.595 2.007
H16 0.548 1.973 2.061
H17 2.246 0.035 -0.437
H18 2.362 0.985 1.032
H19 1.720 -1.847 0.822
H20 1.691 -1.015 2.228

## CC(=O)N/C=C/C(=O)CC#N

Double bonds: C2=O3, C5=C6, C7=O8
Triple bond: C10#N11

Angles: C1–C2–O3 124°, C1–C2–N4 114°, O3–C2–N4 122°, C2–N4–C5 123°, N4–C5–C6 124°, C5–C6–C7 119°, C6–C7–O8 124°, C6–C7–C9 118°, O8–C7–C9 117°, C7–C9–C10 115°, C9–C10–N11 178°

Positions:
C1 -1.680 3.479 0.049
C2 -0.630 2.580 -0.544
O3 0.108 2.906 -1.442
N4 -0.587 1.306 0.012
C5 0.272 0.337 -0.433
C6 0.355 -0.897 0.093
C7 1.312 -1.847 -0.474
O8 2.033 -1.607 -1.419
C9 1.450 -3.227 0.185
C10 0.362 -3.605 1.080
N11 -0.514 -3.868 1.787
H12 -2.640 3.259 -0.417
H13 -1.417 4.509 -0.165
H14 -1.779 3.336 1.123
H15 -1.215 1.091 0.767
H16 0.901 0.638 -1.260
H17 -0.271 -1.204 0.920
H18 1.553 -3.962 -0.609
H19 2.386 -3.223 0.747